**Conformers (computed, gas phase, atoms numbered as in the SMILES, hydrogens last, ±0.1 kcal/mol)**

CP(C)[C@H]1CC[C@@H]2CCC[C@H]2NC1:

conformer	shape	ΔE (kcal/mol)
1	C1-P2-C4-C5 175°	0.00
2	C1-P2-C4-C5 60°	0.64
3	C1-P2-C4-C5 159°	1.17
4	C1-P2-C4-C5 45°	1.21
5	C1-P2-C4-C5 72°	1.21

C=CCCN(C)C(=O)CCN:

conformer	shape	ΔE (kcal/mol)
1	C1-C2-C3-C4 -113°; C2-C3-C4-N5 63°; C3-C4-N5-C6 -101°; C4-N5-C7-O8 -1°; N5-C7-C9-C10 -175°	0.00
2	C1-C2-C3-C4 -107°; C2-C3-C4-N5 65°; C3-C4-N5-C6 66°; C4-N5-C7-O8 171°; N5-C7-C9-C10 -174°; hydrogen bond N11-H···O8 2.30 Å	0.17
3	C1-C2-C3-C4 116°; C2-C3-C4-N5 179°; C3-C4-N5-C6 86°; C4-N5-C7-O8 -5°; N5-C7-C9-C10 176°	0.31
4	C1-C2-C3-C4 -113°; C2-C3-C4-N5 -175°; C3-C4-N5-C6 90°; C4-N5-C7-O8 -2°; N5-C7-C9-C10 174°	0.53
5	C1-C2-C3-C4 -112°; C2-C3-C4-N5 -59°; C3-C4-N5-C6 97°; C4-N5-C7-O8 -3°; N5-C7-C9-C10 -173°	0.68

O=C(N[C@H](C/C=N/O)Oc1nn[nH]n1)c1ccccc1:

conformer	shape	ΔE (kcal/mol)
1	O1-C2-N3-C4 4°; C2-N3-C4-C5 -162°; N3-C4-C5-C6 -60°; C4-C5-C6-N7 98°; C6-N7-O8-H26 -177°	0.00
2	O1-C2-N3-C4 1°; C2-N3-C4-C5 -159°; N3-C4-C5-C6 61°; C4-C5-C6-N7 -111°; C6-N7-O8-H26 177°	0.66
3	O1-C2-N3-C4 -17°; C2-N3-C4-C5 52°; N3-C4-C5-C6 172°; C4-C5-C6-N7 -111°; C6-N7-O8-H26 179°	1.02
4	O1-C2-N3-C4 -9°; C2-N3-C4-C5 49°; N3-C4-C5-C6 48°; C4-C5-C6-N7 104°; C6-N7-O8-H26 -178°	1.82
5	O1-C2-N3-C4 3°; C2-N3-C4-C5 -157°; N3-C4-C5-C6 70°; C4-C5-C6-N7 6°; C6-N7-O8-H26 -179°	2.57

O=C(N[C@H](C/C=N\O)Oc1nn[nH]n1)c1ccccc1:

conformer	shape	ΔE (kcal/mol)
1	O1-C2-N3-C4 1°; C2-N3-C4-C5 -162°; N3-C4-C5-C6 -69°; C4-C5-C6-N7 90°; C6-N7-O8-H26 175°; hydrogen bond N3-H···O8 2.11 Å	0.00
2	O1-C2-N3-C4 -10°; C2-N3-C4-C5 -100°; N3-C4-C5-C6 -57°; C4-C5-C6-N7 97°; C6-N7-O8-H26 175°	2.36
3	O1-C2-N3-C4 158°; C2-N3-C4-C5 -138°; N3-C4-C5-C6 63°; C4-C5-C6-N7 -93°; C6-N7-O8-H26 178°; hydrogen bond N3-H···O8 2.17 Å	2.97
4	O1-C2-N3-C4 -1°; C2-N3-C4-C5 -78°; N3-C4-C5-C6 -57°; C4-C5-C6-N7 -93°; C6-N7-O8-H26 178°	3.22
5	O1-C2-N3-C4 6°; C2-N3-C4-C5 -81°; N3-C4-C5-C6 -59°; C4-C5-C6-N7 178°; C6-N7-O8-H26 -179°	4.08

c1ccc(CCSSCc2ccncc2)cc1:

conformer	shape	ΔE (kcal/mol)
1	C3-C4-C5-C6 77°; C4-C5-C6-S7 68°; C5-C6-S7-S8 174°; C6-S7-S8-C9 93°; S7-S8-C9-C10 -59°	0.00
2	C3-C4-C5-C6 111°; C4-C5-C6-S7 -179°; C5-C6-S7-S8 -60°; C6-S7-S8-C9 -89°; S7-S8-C9-C10 68°	0.02
3	C3-C4-C5-C6 -103°; C4-C5-C6-S7 68°; C5-C6-S7-S8 -81°; C6-S7-S8-C9 -90°; S7-S8-C9-C10 66°	0.61
4	C3-C4-C5-C6 -152°; C4-C5-C6-S7 58°; C5-C6-S7-S8 62°; C6-S7-S8-C9 -95°; S7-S8-C9-C10 -61°	0.80

O=S(=O)(N[C@H]1CCCCN1)c1cccnc1:

conformer	shape	ΔE (kcal/mol)
1	O1-S2-N4-C5 47°; S2-N4-C5-C6 156°; O1-S2-C11-C12 -16°; N4 on C5 axial	0.00
2	O1-S2-N4-C5 -149°; S2-N4-C5-C6 173°; O1-S2-C11-C12 -39°; N4 on C5 axial	0.58
3	O1-S2-N4-C5 150°; S2-N4-C5-C6 69°; O1-S2-C11-C12 -131°; N4 on C5 axial	2.26
4	O1-S2-N4-C5 -161°; S2-N4-C5-C6 92°; O1-S2-C11-C12 136°; N4 on C5 axial	2.33
5	O1-S2-N4-C5 153°; S2-N4-C5-C6 66°; O1-S2-C11-C12 -118°; N4 on C5 equatorial	2.43